Geometry and vibrations, computed (isolated molecules, Å, at the energy minimum)

O=C(O)[C@H](CCl)Cc1ccco1, C8H9ClO3

Vibrational wavenumbers, cm⁻¹: 34, 45, 54, 82, 93, 167, 210, 293, 332, 345, 440, 504, 585, 610, 615, 658, 705, 742, 750, 754, 815, 839, 880, 899, 904, 939, 970, 1029, 1045, 1099, 1119, 1154, 1176, 1184, 1236, 1245, 1272, 1289, 1322, 1344, 1367, 1418, 1423, 1477, 1484, 1553, 1650, 1822, 3040, 3074, 3106, 3130, 3175, 3259, 3269, 3293, 3775
Zero-point energy: 101.6 kcal/mol
Entropy at 298.15 K (vibrations below 60 cm^-1 counted as 60): 452.5 J/(mol K)
Rotational constants (GHz): 1.402, 0.502, 0.429

21
C8H9ClO3
C 2.35 -0.22 -0.35
Cl -0.93 0.88 -2.52
H -4.38 -0.30 -0.52
H -1.34 0.25 1.08
O 1.29 -0.06 1.61
C 2.54 0.47 1.76
H 2.77 0.84 2.74
C -1.25 -0.06 0.03
C 3.23 0.40 0.60
O -2.72 -1.85 -0.64
H -0.03 -1.41 -1.12
H 4.23 0.74 0.43
C -0.11 -1.07 -0.09
C 1.19 -0.49 0.32
H 2.54 -0.44 -1.38
C -1.01 1.21 -0.76
O -3.58 0.18 -0.27
H -0.06 1.66 -0.49
C -2.57 -0.70 -0.34
H -1.82 1.92 -0.62
H -0.34 -1.94 0.52

O=C(O)[C@H](CCl)Cc1cccs1, C8H9ClO2S

Vibrational wavenumbers, cm⁻¹: 28, 44, 52, 77, 94, 162, 200, 278, 315, 329, 437, 472, 526, 568, 580, 609, 642, 698, 705, 711, 756, 762, 826, 851, 870, 902, 918, 966, 1040, 1061, 1096, 1113, 1138, 1173, 1209, 1239, 1270, 1290, 1322, 1342, 1361, 1397, 1416, 1483, 1484, 1486, 1582, 1821, 3027, 3073, 3107, 3122, 3176, 3208, 3225, 3256, 3771
Zero-point energy: 99.6 kcal/mol
Entropy at 298.15 K (vibrations below 60 cm^-1 counted as 60): 461.3 J/(mol K)
Rotational constants (GHz): 1.248, 0.434, 0.364

21
C8H9ClO2S
H 0.67 2.65 0.13
H 0.02 1.31 1.10
H -0.63 1.16 -1.27
C -0.32 -1.52 1.56
C 1.30 1.20 -2.10
H 0.11 -1.17 -1.74
C -0.61 -1.13 0.28
O 1.35 2.54 -2.27
H -1.46 -2.14 3.36
C 0.70 1.58 0.30
C 0.35 -0.70 -0.79
O 1.90 0.43 -2.80
H -3.65 -1.77 1.95
C -1.48 -1.81 2.33
H 1.97 2.69 -3.00
Cl 2.35 1.19 0.87
S -2.31 -1.10 0.02
H 0.69 -1.60 1.93
C 0.36 0.82 -0.97
H 1.35 -1.03 -0.52
C -2.64 -1.62 1.62

O=C(O)[C@H](CCl)OC(F)(F)F, C4H4ClF3O3

Vibrational wavenumbers, cm⁻¹: 24, 50, 60, 97, 129, 196, 219, 283, 359, 403, 452, 515, 590, 621, 627, 662, 693, 718, 820, 847, 923, 956, 1072, 1147, 1194, 1204, 1227, 1265, 1292, 1325, 1354, 1400, 1419, 1480, 1820, 3096, 3106, 3169, 3764
Zero-point energy: 58.0 kcal/mol
Entropy at 298.15 K (vibrations below 60 cm^-1 counted as 60): 438.7 J/(mol K)
Rotational constants (GHz): 0.990, 0.850, 0.533

15
C4H4ClF3O3
H -0.95 -2.32 -0.14
C -0.86 -1.49 0.56
O -0.21 -0.86 -2.35
O 0.01 0.69 0.84
H 1.07 -0.83 -0.09
F 2.14 0.72 1.48
O -1.10 1.03 -1.52
C -0.41 -0.11 -1.43
F 0.92 2.48 1.64
C 1.15 1.41 0.91
H -1.37 1.12 -2.44
H -1.84 -1.06 0.76
F 1.59 1.78 -0.29
Cl -0.21 -2.12 2.08
C 0.06 -0.43 -0.02

O=C(O)[C@H](CCl)c1ccncc1, C8H8ClNO2

Vibrational wavenumbers, cm⁻¹: 36, 48, 76, 91, 128, 230, 245, 263, 327, 383, 470, 517, 570, 628, 648, 678, 740, 758, 780, 820, 849, 892, 900, 984, 1001, 1008, 1010, 1094, 1096, 1109, 1160, 1199, 1232, 1242, 1249, 1284, 1309, 1342, 1378, 1427, 1449, 1478, 1530, 1611, 1644, 1816, 3099, 3105, 3170, 3175, 3178, 3195, 3201, 3764
Zero-point energy: 95.2 kcal/mol
Entropy at 298.15 K (vibrations below 60 cm^-1 counted as 60): 440.5 J/(mol K)
Rotational constants (GHz): 1.431, 0.486, 0.439

20
C8H8ClNO2
C 0.28 0.34 0.10
H -1.76 1.07 -1.46
Cl -3.60 -0.31 -0.97
H 0.00 2.03 1.39
C -1.16 -1.61 0.59
O -1.29 -1.78 1.91
H 3.26 -0.31 -1.36
C -1.15 -0.15 0.20
H -1.46 -0.63 -1.88
H -1.66 0.42 0.98
C -1.86 0.04 -1.13
C 0.69 1.49 0.77
N 2.91 1.29 -0.13
H -1.25 -2.73 2.08
O -1.02 -2.53 -0.18
C 2.51 0.19 -0.76
C 2.00 1.92 0.62
C 1.22 -0.32 -0.69
H 0.97 -1.23 -1.22
H 2.34 2.81 1.14